Calculated bonds broken and formed (isolated molecules, 298.15 K, bond dissociation enthalpies in kcal/mol, ±0.5 kcal/mol):

CBCl + hydrogen peroxide, OO → OCBCl + water, O: ΔH -55.4 kcal/mol
  broken: C-H in CBCl 95.7, O-O in hydrogen peroxide, OO 50.1
  formed: C-O in OCBCl 82.6, H-O in water, O 118.6

Fc1ncnn1C(F)F + hydrogen bromide, Br → FC(F)Br + Fc1ncn[nH]1: ΔH 5.9 kcal/mol
  broken: C-N in Fc1ncnn1C(F)F 92.6, Br-H in hydrogen bromide, Br 87.2
  formed: C-Br in FC(F)Br 70.0, N-H in Fc1ncn[nH]1 103.9